# Reaction enthalpies from bond strengths, computed (gas phase, 298.15 K, bond dissociation enthalpies in kcal/mol, ±0.5 kcal/mol)

CCCc1ccc(F)cc1 + S -> CCCS + Fc1ccccc1; broken C-C in CCCc1ccc(F)cc1 103.5, S-H in S 90.9; formed C-S in CCCS 74.7, C-H in Fc1ccccc1 113.7; ΔH 194.4 - 188.4 = 6.0 kcal/mol